Electron affinities of radicals (computed, gas phase, 298.15 K, ±0.5 kcal/mol)

radical	anion	electron affinity (kcal/mol)
CN(C)C1CCC1[NH]	CN(C)C1CCC1[NH-]	23.4
COC(=O)COC(=O)C([NH])C(=O)OC	COC(=O)COC(=O)C([NH-])C(=O)OC	37.0
COC(=O)COC(=O)[C](N)C(=O)OC	COC(=O)COC(=O)[C-](N)C(=O)OC	42.7
COCC=N[CH]C(N)=O	COCC=N[CH-]C(N)=O	44.1
COC(=O)[CH]OC(=O)C(N)C(=O)OC	COC(=O)[CH-]OC(=O)C(N)C(=O)OC	47.7
NC(=O)c1cccc(C(=O)N[CH]C(=O)O)c1	NC(=O)c1cccc(C(=O)N[CH-]C(=O)O)c1	48.5
CSCCc1cccc(C[O])c1	CSCCc1cccc(C[O-])c1	52.8
N[C](C(=O)O)C(=O)NCCO	N[C-](C(=O)O)C(=O)NCCO	58.5
N#C[C](CO)C(=O)NCC1CC1	N#C[C-](CO)C(=O)NCC1CC1	63.9
NC(C(=O)O)C(=O)NCC[O]	NC(C(=O)O)C(=O)NCC[O-]	65.4
COCC=NCC([NH])=O	COCC=NCC([NH-])=O	72.9
CC(=O)OOC(=O)[CH]C(N)=O	CC(=O)OOC(=O)[CH-]C(N)=O	74.2
N#CC(C[O])C(=O)NCC1CC1	N#CC(C[O-])C(=O)NCC1CC1	80.8
CC(=O)OOC(=O)CC([NH])=O	CC(=O)OOC(=O)CC([NH-])=O	82.8
[NH]C(=O)c1cccc(C(=O)NCC(=O)O)c1	[NH-]C(=O)c1cccc(C(=O)NCC(=O)O)c1	83.1
N#CC(CO)C(=O)[N]CC1CC1	N#CC(CO)C(=O)[N-]CC1CC1	84.2
N#Cc1ccc([O])nn1	N#Cc1ccc([O-])nn1	89.6
NC(C(=O)O)C(=O)[N]CCO	NC(C(=O)O)C(=O)[N-]CCO	90.9
NC(=O)c1cccc(C(=O)[N]CC(=O)O)c1	NC(=O)c1cccc(C(=O)[N-]CC(=O)O)c1	93.6
NC(=O)c1cccc(C(=O)NCC([O])=O)c1	NC(=O)c1cccc(C(=O)NCC(=O)[O-])c1	100.6
NC(C([O])=O)C(=O)NCCO	NC(C(=O)[O-])C(=O)NCCO	102.1